Calculated positions (Å) and forces (eV/Å, ±0.009), one bond to hydrogen stretched or pressed. Atoms in the order of the SMILES, hydrogens last

molecule         bond    relaxed length (Å)  length (Å)  force on H, away from its neighbour (eV/Å)  energy above the relaxed shape (eV)
CC(=O)O/C=C\C=O  C7–H14  1.100               1.210       -2.464                                      0.152

CC(=O)O/C=C\C=O

atom  x (Å)   y (Å)   z (Å)   Fx (eV/Å)  Fy (eV/Å)  Fz (eV/Å)
C1    0.624   2.365   -0.727  -0.001     -0.009     -0.005
C2    1.124   0.967   -0.560  -0.011     0.011      0.003
O3    2.223   0.563   -0.800  0.023      -0.011     -0.006
O4    0.117   0.167   -0.074  0.021      -0.054     0.004
C5    0.422   -1.153  0.133   0.001      0.087      -0.018
C6    -0.499  -1.998  0.606   -0.054     0.124      -0.020
C7    -1.872  -1.607  0.935   -0.780     1.918      -0.185
O8    -2.692  -2.392  1.365   0.212      0.297      -0.137
H9    0.266   2.740   0.229   0.001      -0.001     -0.005
H10   1.425   2.990   -1.103  0.007      0.006      0.004
H11   -0.214  2.370   -1.421  -0.006     -0.003     0.005
H12   1.435   -1.431  -0.113  -0.005     -0.001     0.003
H13   -0.225  -3.031  0.758   -0.022     -0.003     0.007
H14   -2.159  -0.445  0.758   0.616      -2.361     0.347